Conformers (calculated, gas phase, atoms numbered as in the SMILES, hydrogens last, ±0.1 kcal/mol)

COC(=O)[C@@H]1CS[C@@H](F)C[C@]1(C)[Si](C)(C)CC(C)(C)C

| conformer | shape | energy above the lowest (kcal/mol) |
| --- | --- | --- |
| 1 | C1-O2-C3-O4 -2°; O2-C3-C5-C6 -56°; C10-C11-Si13-C14 -22°; C11-Si13-C16-C17 165°; Si13-C16-C17-C18 -72°; C3 on C5 axial; F9 on C8 axial; C12 on C11 axial; Si13 on C11 equatorial | 0.00 |
| 2 | C1-O2-C3-O4 -2°; O2-C3-C5-C6 -55°; C10-C11-Si13-C14 95°; C11-Si13-C16-C17 -156°; Si13-C16-C17-C18 -172°; C3 on C5 axial; F9 on C8 axial; C12 on C11 axial; Si13 on C11 equatorial | 0.08 |
| 3 | C1-O2-C3-O4 1°; O2-C3-C5-C6 -138°; C10-C11-Si13-C14 -82°; C11-Si13-C16-C17 164°; Si13-C16-C17-C18 52°; C3 on C5 equatorial; F9 on C8 equatorial; C12 on C11 equatorial; Si13 on C11 axial | 1.84 |
| 4 | C1-O2-C3-O4 3°; O2-C3-C5-C6 68°; C10-C11-Si13-C14 -50°; C11-Si13-C16-C17 166°; Si13-C16-C17-C18 -73°; C3 on C5 axial; F9 on C8 axial; C12 on C11 axial; Si13 on C11 equatorial | 2.11 |
| 5 | C1-O2-C3-O4 1°; O2-C3-C5-C6 67°; C10-C11-Si13-C14 70°; C11-Si13-C16-C17 159°; Si13-C16-C17-C18 168°; C3 on C5 axial; F9 on C8 axial; C12 on C11 axial; Si13 on C11 equatorial | 2.20 |

COC(=O)[C@@H]1CS[C@H](F)C[C@@]1(C)[Si](C)(C)CC(C)(C)C

| conformer | shape | energy above the lowest (kcal/mol) |
| --- | --- | --- |
| 1 | C1-O2-C3-O4 0°; O2-C3-C5-C6 46°; C10-C11-Si13-C14 73°; C11-Si13-C16-C17 -160°; Si13-C16-C17-C18 -52°; C3 on C5 equatorial; F9 on C8 axial; C12 on C11 axial; Si13 on C11 equatorial | 0.00 |
| 2 | C1-O2-C3-O4 0°; O2-C3-C5-C6 -124°; C10-C11-Si13-C14 -168°; C11-Si13-C16-C17 -162°; Si13-C16-C17-C18 -50°; C3 on C5 equatorial; F9 on C8 axial; C12 on C11 axial; Si13 on C11 equatorial | 0.16 |
| 3 | C1-O2-C3-O4 -1°; O2-C3-C5-C6 40°; C10-C11-Si13-C14 -46°; C11-Si13-C16-C17 166°; Si13-C16-C17-C18 -72°; C3 on C5 equatorial; F9 on C8 axial; C12 on C11 axial; Si13 on C11 equatorial | 0.41 |
| 4 | C1-O2-C3-O4 0°; O2-C3-C5-C6 49°; C10-C11-Si13-C14 -166°; C11-Si13-C16-C17 -161°; Si13-C16-C17-C18 -48°; C3 on C5 equatorial; F9 on C8 axial; C12 on C11 axial; Si13 on C11 equatorial | 0.87 |
| 5 | C1-O2-C3-O4 -1°; O2-C3-C5-C6 37°; C10-C11-Si13-C14 -161°; C11-Si13-C16-C17 -110°; Si13-C16-C17-C18 -179°; C3 on C5 equatorial; F9 on C8 axial; C12 on C11 axial; Si13 on C11 equatorial | 2.36 |

COC(=O)[C@@H]1CS[C@H](F)C[C@]1(C)[Si](C)(C)CC(C)(C)C

| conformer | shape | energy above the lowest (kcal/mol) |
| --- | --- | --- |
| 1 | C1-O2-C3-O4 2°; O2-C3-C5-C6 -142°; C10-C11-Si13-C14 -89°; C11-Si13-C16-C17 -169°; Si13-C16-C17-C18 -48°; C3 on C5 equatorial; F9 on C8 axial; C12 on C11 equatorial; Si13 on C11 axial | 0.00 |
| 2 | C1-O2-C3-O4 -2°; O2-C3-C5-C6 -50°; C10-C11-Si13-C14 -152°; C11-Si13-C16-C17 -157°; Si13-C16-C17-C18 69°; C3 on C5 axial; F9 on C8 equatorial; C12 on C11 axial; Si13 on C11 equatorial | 2.33 |
| 3 | C1-O2-C3-O4 -2°; O2-C3-C5-C6 -55°; C10-C11-Si13-C14 -148°; C11-Si13-C16-C17 160°; Si13-C16-C17-C18 -75°; C3 on C5 axial; F9 on C8 equatorial; C12 on C11 axial; Si13 on C11 equatorial | 3.55 |
| 4 | C1-O2-C3-O4 -1°; O2-C3-C5-C6 -152°; C10-C11-Si13-C14 170°; C11-Si13-C16-C17 159°; Si13-C16-C17-C18 -74° | 3.99 |
| 5 | C1-O2-C3-O4 1°; O2-C3-C5-C6 120°; C10-C11-Si13-C14 83°; C11-Si13-C16-C17 -164°; Si13-C16-C17-C18 74°; C3 on C5 axial; F9 on C8 equatorial; C12 on C11 axial; Si13 on C11 equatorial | 4.13 |

COC(=O)[C@@H]1CS[C@H](/N=N/c2ccoc2)c2snnc21

| conformer | shape | energy above the lowest (kcal/mol) |
| --- | --- | --- |
| 1 | C1-O2-C3-O4 3°; O2-C3-C5-C6 -132°; S7-C8-N9-N10 117°; N9-N10-C11-C12 -2° | 0.00 |
| 2 | C1-O2-C3-O4 -3°; O2-C3-C5-C6 72°; S7-C8-N9-N10 121°; N9-N10-C11-C12 -1° | 0.19 |

COC(=O)[C@@H]1CS[C@H](OC)C1

| conformer | shape | energy above the lowest (kcal/mol) |
| --- | --- | --- |
| 1 | C1-O2-C3-O4 5°; O2-C3-C5-C6 172°; S7-C8-O9-C10 65° | 0.00 |
| 2 | C1-O2-C3-O4 -4°; O2-C3-C5-C6 -4°; S7-C8-O9-C10 67° | 1.03 |
| 3 | C1-O2-C3-O4 1°; O2-C3-C5-C6 -171°; S7-C8-O9-C10 69° | 1.79 |
| 4 | C1-O2-C3-O4 0°; O2-C3-C5-C6 -66°; S7-C8-O9-C10 69° | 1.83 |
| 5 | C1-O2-C3-O4 5°; O2-C3-C5-C6 166°; S7-C8-O9-C10 166° | 2.76 |

COC(=O)[C@@H]1CS[C@@H]2CCN[C@@H]2C1

| conformer | shape | energy above the lowest (kcal/mol) |
| --- | --- | --- |
| 1 | C1-O2-C3-O4 -2°; O2-C3-C5-C6 -36° | 0.00 |
| 2 | C1-O2-C3-O4 1°; O2-C3-C5-C6 -158°; C3 on C5 equatorial; C9 on C8 axial; N11 on C12 equatorial | 0.39 |
| 3 | C1-O2-C3-O4 0°; O2-C3-C5-C6 146°; C3 on C5 axial; C9 on C8 equatorial; N11 on C12 axial | 0.41 |
| 4 | C1-O2-C3-O4 -1°; O2-C3-C5-C6 -72°; C3 on C5 equatorial; C9 on C8 axial; N11 on C12 equatorial | 0.48 |
| 5 | C1-O2-C3-O4 2°; O2-C3-C5-C6 162° | 0.82 |